## Conformers, calculated (gas phase, atoms numbered as in the SMILES, hydrogens last, ±0.1 kcal/mol)

### C#C[C@H]1C[C@H](CC)NCC[C@@H]1C=C

conformer,shape,relative energy (kcal/mol)
1,C4-C5-C6-C7 179°; C10-C11-C12-C13 110°,0.00
2,C4-C5-C6-C7 70°; C10-C11-C12-C13 110°,0.23
3,C4-C5-C6-C7 166°; C10-C11-C12-C13 112°,0.36
4,C4-C5-C6-C7 -59°; C10-C11-C12-C13 123°,0.68
5,C4-C5-C6-C7 178°; C10-C11-C12-C13 112°,1.04

### C#C[C@H]1C[C@@H](CC)NCC[C@@H]1C=C

conformer,shape,relative energy (kcal/mol)
1,C4-C5-C6-C7 -171°; C10-C11-C12-C13 107°,0.00
2,C4-C5-C6-C7 -168°; C10-C11-C12-C13 109°,0.06
3,C4-C5-C6-C7 -60°; C10-C11-C12-C13 106°,0.17
4,C4-C5-C6-C7 59°; C10-C11-C12-C13 -3°,0.40
5,C4-C5-C6-C7 -174°; C10-C11-C12-C13 -14°,0.69

### O=Cc1ccc2[nH]cnc2c1

conformer,shape,relative energy (kcal/mol)
1,O1-C2-C3-C4 -1°,0.00
2,O1-C2-C3-C4 179°,0.79

### O=C(c1nc2ccnnc2s1)[C@H]1CCCNC1

conformer,shape,relative energy (kcal/mol)
1,O1-C2-C3-N4 177°; O1-C2-C12-C13 -21°; C2 on C12 equatorial,0.00
2,O1-C2-C3-N4 -174°; O1-C2-C12-C13 -105°; C2 on C12 axial,0.28
3,O1-C2-C3-N4 175°; O1-C2-C12-C13 -21°; C2 on C12 axial,0.90